# Calculated heats of reaction (gas phase, 298.15 K, machine-learned potential, ±0.03 eV)

reaction: type; ΔH (eV); ΔG (eV)
CC(C)c1cc(C(=O)O)[nH]n1 + chlorine (ClCl) → CC(C)c1n[nH]c(C(=O)O)c1Cl + hydrogen chloride (Cl): chlorination of the aromatic ring; -1.080; -1.055
CC(C)c1cc(C(=O)O)[nH]n1 + methylamine (CN) → CNC(=O)c1cc(C(C)C)n[nH]1 + water (O): condensation of the acid with methylamine; -0.329; -0.323
CC(C)c1cc(C(=O)O)n[nH]1 + chlorine (ClCl) → CC(CCl)c1cc(C(=O)O)n[nH]1 + hydrogen chloride (Cl): chlorination of a saturated carbon; -1.254; -1.213
CC(C)c1cc(C(=O)O)n[nH]1 + chlorine (ClCl) → CC(C)(Cl)c1cc(C(=O)O)n[nH]1 + hydrogen chloride (Cl): chlorination of a saturated carbon; -1.372; -1.322
CC(C)c1cc(C(C)(C)C)[nH]n1 + chlorine (ClCl) → CC(CCl)c1cc(C(C)(C)C)[nH]n1 + hydrogen chloride (Cl): chlorination of a saturated carbon; -1.261; -1.233
CC(C)c1cc(C(C)(C)C)[nH]n1 + nitric acid (O[N+](=O)[O-]) → CC(C)c1n[nH]c(C(C)(C)C)c1[N+](=O)[O-] + water (O): nitration of the aromatic ring with nitric acid; -1.218; -1.103